Computed isomers of C3H2BrNOS (gas phase, 298.15 K, ±0.3 kcal/mol):

isomer	enthalpy above the lowest of these (kcal/mol)
Sc1cc(Br)no1	36.7
Sc1nc(Br)co1	13.4
Oc1nc(Br)cs1	0.0